# Bond dissociation enthalpies, computed (isolated molecules, 298.15 K, some bonds left out, from a machine-learned potential, ±0.5 kcal/mol)

## CN(C)C1CCCC1Cl

bond	radicals formed	bond dissociation enthalpy (kcal/mol)
C-N	methyl radical, [CH3] + C[N]C1CCCC1Cl	77.1
C-N	C[N]C + ClC1[CH]CCC1	75.1
C-Cl	CN(C)C1[CH]CCC1 + chlorine atom, [Cl]	83.9
C-H	[CH2]N(C)C1CCCC1Cl + hydrogen atom, [H]	93.0
C-H	CN(C)C1[CH]CCC1Cl + hydrogen atom, [H]	98.2
C-H	CN(C)C1C[CH]CC1Cl + hydrogen atom, [H]	97.5
C-H	CN(C)C1CC[CH]C1Cl + hydrogen atom, [H]	96.7
C-H	CN(C)C1CCC[C]1Cl + hydrogen atom, [H]	95.8

## CC(=O)c1cccc(NCC(F)(F)F)c1

bond	radicals formed	bond dissociation enthalpy (kcal/mol)
C-C	methyl radical, [CH3] + O=[C]c1cccc(NCC(F)(F)F)c1	85.1
C-C	acetyl radical, C[C]=O + FC(F)(F)CNc1c[c]ccc1	98.1
C-N	CC(=O)c1c[c]ccc1 + [NH]CC(F)(F)F	101.1
C-N	CC(=O)c1cccc([NH])c1 + [CH2]C(F)(F)F	74.3
C-C	[CH2]Nc1cccc(C(C)=O)c1 + F[C](F)F	89.7
C-F	CC(=O)c1cccc(NC[C](F)F)c1 + fluorine atom, [F]	126.7
C-H	[CH2]C(=O)c1cccc(NCC(F)(F)F)c1 + hydrogen atom, [H]	96.6
C-H	CC(=O)c1[c]ccc(NCC(F)(F)F)c1 + hydrogen atom, [H]	112.9
C-H	CC(=O)c1c[c]cc(NCC(F)(F)F)c1 + hydrogen atom, [H]	112.8
C-H	CC(=O)c1cc[c]c(NCC(F)(F)F)c1 + hydrogen atom, [H]	112.2
N-H	CC(=O)c1cccc([N]CC(F)(F)F)c1 + hydrogen atom, [H]	88.4
C-H	CC(=O)c1cccc(N[CH]C(F)(F)F)c1 + hydrogen atom, [H]	90.4
C-H	CC(=O)c1[c]c(NCC(F)(F)F)ccc1 + hydrogen atom, [H]	111.7

## COc1cc(NC(C)=O)cc(Br)n1

bond	radicals formed	bond dissociation enthalpy (kcal/mol)
C-O	methyl radical, [CH3] + CC(=O)Nc1cc([O])nc(Br)c1	73.8
C-O	methoxy radical, C[O] + CC(=O)Nc1c[c]nc(Br)c1	105.8
C-N	COc1c[c]cc(Br)n1 + CC([NH])=O	110.9
C-N	COc1cc([NH])cc(Br)n1 + acetyl radical, C[C]=O	88.0
C-C	COc1cc(N[C]=O)cc(Br)n1 + methyl radical, [CH3]	88.7
C-Br	COc1cc(NC(C)=O)c[c]n1 + bromine atom, [Br]	78.5
C-H	[CH2]Oc1cc(NC(C)=O)cc(Br)n1 + hydrogen atom, [H]	98.8
C-H	COc1[c]c(NC(C)=O)cc(Br)n1 + hydrogen atom, [H]	116.2
N-H	COc1cc([N]C(C)=O)cc(Br)n1 + hydrogen atom, [H]	102.2
C-H	[CH2]C(=O)Nc1cc(Br)nc(OC)c1 + hydrogen atom, [H]	98.0
C-H	COc1cc(NC(C)=O)[c]c(Br)n1 + hydrogen atom, [H]	115.8

## CS(=O)(=O)C=CC(O)C(F)F

bond	radicals formed	bond dissociation enthalpy (kcal/mol)
C-S	methyl radical, [CH3] + O=[S](=O)C=CC(O)C(F)F	72.4
C-S	C[S](=O)=O + [CH]=CC(O)C(F)F	81.7
C-C	[CH]=CS(C)(=O)=O + O[CH]C(F)F	99.0
C-O	CS(=O)(=O)C=C[CH]C(F)F + hydroxyl radical, [OH]	83.7
C-C	CS(=O)(=O)C=C[CH]O + F[CH]F	70.1
C-F	CS(=O)(=O)C=CC(O)[CH]F + fluorine atom, [F]	121.1
C-H	[CH2]S(=O)(=O)C=CC(O)C(F)F + hydrogen atom, [H]	104.4
C-H	CS(=O)(=O)[C]=CC(O)C(F)F + hydrogen atom, [H]	111.0
C-H	CS(=O)(=O)C=[C]C(O)C(F)F + hydrogen atom, [H]	108.0
C-H	CS(=O)(=O)C=C[C](O)C(F)F + hydrogen atom, [H]	77.5
O-H	CS(=O)(=O)C=CC([O])C(F)F + hydrogen atom, [H]	110.3
C-H	CS(=O)(=O)C=CC(O)[C](F)F + hydrogen atom, [H]	103.7